Computed bonds broken and formed (gas phase, 298.15 K, bond dissociation enthalpies in kcal/mol, ±0.5 kcal/mol)

NCCC=CCC(N)=O + O -> NCO + CC=CCC(N)=O
Broken: C-C in NCCC=CCC(N)=O 70.6, O-H in O 118.6
Formed: C-O in NCO 92.4, C-H in CC=CCC(N)=O 87.4
ΔH = 189.2 - 179.8 = 9.4 kcal/mol